Isomers of C6H13NOS2 (computed, gas phase, 298.15 K, machine-learned potential, ±0.8 kJ/mol)

isomer: relative enthalpy (kJ/mol)
CO/C(CSC)=N/CSC: 0
CO/C(CSC)=N\CSC: 13